# Computed conformers (gas phase, atoms numbered as in the SMILES, hydrogens last, from a machine-learned potential, ±0.4 kJ/mol)

## C=C[C@H]([SiH3])C[C@@H](C=C)C(F)F

conformer,shape,ΔE (kJ/mol)
1,C1-C2-C3-Si4 -107°; C2-C3-C5-C6 -175°; C3-C5-C6-C7 61°; C5-C6-C7-C8 -124°; C5-C6-C9-F10 58°,0.00
2,C1-C2-C3-Si4 -105°; C2-C3-C5-C6 -55°; C3-C5-C6-C7 -178°; C5-C6-C7-C8 -112°; C5-C6-C9-F10 -177°,0.36
3,C1-C2-C3-Si4 110°; C2-C3-C5-C6 -172°; C3-C5-C6-C7 60°; C5-C6-C7-C8 -123°; C5-C6-C9-F10 58°,0.80
4,C1-C2-C3-Si4 -105°; C2-C3-C5-C6 -54°; C3-C5-C6-C7 179°; C5-C6-C7-C8 -1°; C5-C6-C9-F10 -61°,2.63

## O=C(O)[C@H]1C[C@@H]1C(F)(F)F

conformer,shape,ΔE (kJ/mol)
1,O1-C2-O3-H11 0°; O1-C2-C4-C5 -35°; C5-C6-C7-F8 -154°,0.00
2,O1-C2-O3-H11 0°; O1-C2-C4-C5 143°; C5-C6-C7-F8 86°,4.96

## CC(C)(C)C/C(Br)=N/O

conformer,shape,ΔE (kJ/mol)
1,C1-C2-C5-C6 57°; C2-C5-C6-Br7 -92°; C6-N8-O9-H21 -179°,0.00
2,C1-C2-C5-C6 177°; C2-C5-C6-Br7 -92°; C6-N8-O9-H21 0°,4.17

## CC[C@H]1O[C@@H]1S

conformer,shape,ΔE (kJ/mol)
1,C1-C2-C3-O4 75°; O4-C5-S6-H14 -52°,0.00
2,C1-C2-C3-O4 -164°; O4-C5-S6-H14 -53°,1.02
3,C1-C2-C3-O4 73°; O4-C5-S6-H14 -173°,4.61
4,C1-C2-C3-O4 -165°; O4-C5-S6-H14 -171°,5.57
5,C1-C2-C3-O4 -48°; O4-C5-S6-H14 -175°,7.03